**Enthalpies of isomers of C10H20NO3PS, computed (gas phase, 298.15 K, ±0.03 eV)**

{"isomer": "CP(C)N1C[C@@H]2OC[C@H](O)C[C@@]2(O)CCS1", "relative_enthalpy_ev": 0.000}
{"isomer": "CO[C@@]1(P(C)C)[C@@H]2[C@H]1CCC[C@@H]2S(N)(=O)=O", "relative_enthalpy_ev": 0.840}
{"isomer": "CP(C)[C@@H]1CC[C@H](/C=N/O)C[C@H]1S(C)(=O)=O", "relative_enthalpy_ev": 1.208}